**Computed geometry (isolated molecules, Å, at the energy minimum)**

8
C2H4S2
H 2.186 -0.408 -1.234
H -0.606 1.466 0.769
C 0.150 -0.417 -0.067
H 0.109 -1.470 0.171
S 1.789 0.272 -0.153
C -0.889 0.449 0.536
S -1.135 0.118 -1.226
H -1.605 -0.008 1.204

Structure: S[C@H]1CS1

19
C7H5F3N2O2
C -0.814 2.253 -0.566
C 0.319 -0.136 -0.585
N 0.996 0.828 -1.191
H 2.870 -3.113 -0.590
C 1.710 -1.667 0.437
O 1.920 -0.880 1.312
C 0.417 2.026 -1.173
N -0.854 -0.060 0.014
C 2.262 -3.049 0.310
F -3.235 2.477 0.663
O 0.887 -1.383 -0.625
H 0.956 2.828 -1.660
F -3.641 0.434 0.113
H -1.277 3.226 -0.554
H 2.861 -3.275 1.184
C -2.753 1.231 0.703
F -2.661 0.870 1.979
H 1.445 -3.760 0.213
C -1.408 1.149 0.014

Structure: CC(=O)Oc1nccc(C(F)(F)F)n1

41
C15H18N4O3S
C 2.154 4.272 1.809
H -3.171 0.476 0.016
O 3.304 4.088 2.486
H -3.590 -3.321 -1.809
C 0.149 1.341 -0.352
O -1.916 -1.662 -1.001
S -0.434 -3.719 -0.042
C -0.645 0.321 -1.110
H -2.057 -5.051 -3.023
H 1.679 -0.081 0.187
N 1.656 5.475 1.837
C 2.082 1.833 1.036
C -0.094 4.803 0.517
C 3.292 1.403 1.765
H -2.923 -0.703 1.314
N -0.322 2.571 -0.286
O 4.027 0.146 0.067
C 1.347 0.942 0.288
N 0.498 5.757 1.178
C -0.499 -4.756 -1.546
C -2.752 -3.841 -1.347
H 0.017 -0.263 -1.750
H -1.410 -3.408 -2.960
C 0.392 3.467 0.438
H -2.565 -2.820 0.580
H 0.439 -4.661 -2.087
H -1.009 5.057 -0.000
C -2.426 0.018 0.666
C -1.695 -4.269 -2.357
C 1.578 3.161 1.119
H -0.601 -1.115 0.479
H -1.995 0.796 1.296
H 3.523 4.954 2.855
H 4.824 -0.369 -0.077
H -3.129 -4.708 -0.801
H -0.624 -5.792 -1.238
N 4.215 0.609 1.371
C -1.353 -0.652 -0.171
H 3.459 1.789 2.758
H -1.381 0.828 -1.732
C -2.046 -2.915 -0.376

Structure: C[C@H](Cc1cc(/C=N\O)c2c(O)nncc2n1)O[C@H]1CCCS1

41
C15H18N4O3S
H -0.111 3.643 0.165
H -2.211 -2.918 -1.564
C 1.991 0.894 -0.137
C 0.620 -0.371 -3.277
H -0.284 2.337 -1.013
C 0.402 -0.992 -0.655
O 0.087 -3.462 0.603
C -0.739 0.068 3.161
H 2.780 1.422 -0.671
H 1.297 0.004 2.369
C 0.485 0.715 2.539
H -0.382 1.484 5.643
H 1.382 0.755 -4.960
H 0.352 -1.188 0.402
H -1.917 1.854 3.039
O -1.709 -3.088 -3.781
C 1.228 0.059 -1.120
C -1.519 1.201 3.815
C -0.347 -1.747 -1.529
C 0.733 -0.056 -4.661
H 1.159 3.354 -1.040
C -1.277 -2.785 -1.043
H -0.809 3.000 4.835
H -0.416 -0.654 3.913
C -0.235 -1.420 -2.911
H -2.014 -3.373 -4.653
N 1.342 0.365 -2.398
N 0.096 -0.687 -5.608
H 0.047 -4.186 1.232
S 1.075 1.917 3.783
H -1.313 -0.453 2.395
H 1.746 2.503 1.258
N -1.138 -3.591 -0.058
H -2.350 0.833 4.416
O 0.076 1.311 1.331
C 1.109 1.932 0.574
N -0.726 -1.716 -5.266
C 0.427 2.877 -0.389
C -0.520 1.965 4.676
H 2.463 0.248 0.604
C -0.879 -2.054 -4.018

Structure: C[C@H](Cc1cc(/C=N\O)c2c(O)nncc2n1)O[C@@H]1CCCS1

15
C5H6ClFO2
H 0.263 2.771 -1.511
H -0.673 -2.545 1.648
C -0.048 0.678 -1.321
H 1.043 -2.214 1.973
C -0.147 2.075 -0.786
H -0.104 0.644 -2.403
H 0.142 -1.388 -1.314
F 0.618 -3.047 0.188
C 0.076 -0.766 0.751
O -0.102 0.064 1.628
Cl -1.955 2.434 -0.836
H 0.147 1.647 1.045
C 0.264 -2.198 1.213
O 0.402 2.352 0.421
C 0.075 -0.506 -0.695

Structure: O=C(/C=C\[C@H](O)Cl)CF